Distorted molecules: computed positions (nm) and forces (kJ/mol/nm, ±9); atoms in the order of the SMILES, hydrogens last

# S=C(CCc1ccccc1)OCc1ccccc1

Energy above the relaxed shape: 65.9 kJ/mol

S1: at (0.2299, 0.2770, -0.1052); force (1, 27, -8)
C2: at (0.2125, 0.1379, -0.0214); force (-20, -59, 12)
C3: at (0.2615, 0.1177, 0.1192); force (17, 9, -18)
C4: at (0.1679, 0.1876, 0.2194); force (117, -110, 150)
C5: at (0.0258, 0.1387, 0.2110); force (-437, 1891, -1260)
C6: at (-0.0668, 0.2219, 0.1343); force (-2916, -9326, 4708)
C7: at (-0.2010, 0.1642, 0.1302); force (1570, 1707, -557)
C8: at (-0.2375, 0.0449, 0.1915); force (399, 209, -14)
C9: at (-0.1423, -0.0280, 0.2622); force (19, -15, 21)
C10: at (-0.0117, 0.0187, 0.2715); force (-293, 286, -260)
O11: at (0.1486, 0.0296, -0.0637); force (22, 20, 12)
C12: at (0.0818, 0.0352, -0.1911); force (6, 18, 0)
C13: at (0.0054, -0.0923, -0.2073); force (-18, -23, -1)
C14: at (0.0276, -0.1746, -0.3172); force (-20, -18, -2)
C15: at (-0.0460, -0.2916, -0.3336); force (-21, 9, 40)
C16: at (-0.1417, -0.3271, -0.2392); force (27, 4, -18)
C17: at (-0.1636, -0.2454, -0.1285); force (10, -4, -20)
C18: at (-0.0907, -0.1284, -0.1127); force (24, 14, -25)
H19: at (0.2649, 0.0107, 0.1398); force (2, -16, 5)
H20: at (0.3615, 0.1596, 0.1282); force (3, 0, -1)
H21: at (0.1713, 0.2949, 0.2003); force (15, -21, 8)
H22: at (0.2071, 0.1706, 0.3198); force (46, 6, 0)
H23: at (-0.0421, 0.3038, 0.0924); force (1619, 5395, -2745)
H24: at (-0.2744, 0.2215, 0.0752); force (-214, -113, 4)
H25: at (-0.3393, 0.0091, 0.1846); force (10, 58, -35)
H26: at (-0.1698, -0.1208, 0.3104); force (-3, -5, 2)
H27: at (0.0618, -0.0383, 0.3269); force (43, 50, -15)
H28: at (0.0166, 0.1226, -0.1906); force (-5, 1, 0)
H29: at (0.1561, 0.0489, -0.2696); force (4, 0, 0)
H30: at (0.1025, -0.1472, -0.3903); force (9, 5, -6)
H31: at (-0.0282, -0.3550, -0.4193); force (-3, -1, -3)
H32: at (-0.1988, -0.4180, -0.2516); force (0, -2, -1)
H33: at (-0.2378, -0.2728, -0.0549); force (-12, -8, 14)
H34: at (-0.1075, -0.0649, -0.0267); force (-3, 13, 12)

# N[C@H](OC(F)(F)F)C(=O)O

Energy above the relaxed shape: 102.9 kJ/mol

N1: at (0.0283, -0.1780, -0.0842); force (3095, -30, 2070)
C2: at (-0.0091, -0.0532, -0.0353); force (-1276, 540, 4240)
O3: at (0.0587, 0.0597, -0.0865); force (-859, 1316, -140)
C4: at (-0.0146, 0.1797, -0.0734); force (2570, -1728, -2810)
F5: at (-0.1295, 0.1644, -0.1480); force (1206, 1148, 1564)
F6: at (-0.0341, 0.2153, 0.0503); force (-909, 6, -45)
F7: at (0.0700, 0.2700, -0.1306); force (-1727, -451, 476)
C8: at (0.0272, -0.0555, 0.1255); force (-3139, -1116, -2297)
O9: at (0.1351, -0.0770, 0.1645); force (2149, 165, 973)
O10: at (-0.0868, -0.0571, 0.2016); force (-244, 377, -3623)
H11: at (0.0131, -0.1737, -0.1801); force (170, -522, -2066)
H12: at (0.1339, -0.1912, -0.0577); force (-2484, 107, -1068)
H13: at (-0.1190, -0.0415, -0.0387); force (522, 103, -390)
H14: at (-0.0650, -0.0481, 0.2894); force (925, 85, 3116)